**Reaction enthalpies from bond strengths (calculated, isolated molecules, 298.15 K, bond dissociation enthalpies in kJ/mol, machine-learned potential, ±2 kJ/mol)**

c1ccc(CC2C3CC23)cc1 + BrBr (bromine) -> BrC1C2CC12 + BrCc1ccccc1: ΔH -27.6 kJ/mol
  broken: C-C in c1ccc(CC2C3CC23)cc1 328.5, Br-Br in BrBr (bromine) 192.5
  formed: C-Br in BrC1C2CC12 303.8, C-Br in BrCc1ccccc1 244.8